**Calculated conformers (isolated molecules, atoms numbered as in the SMILES, hydrogens last, machine-learned potential, ±0.1 kcal/mol)**

C=C[C@@H](CF)OC/C=C/C#CC:

conformer	shape	ΔE (kcal/mol)
1	C1-C2-C3-C4 120°; C2-C3-C4-F5 -171°; C2-C3-O6-C7 72°; C3-O6-C7-C8 66°; O6-C7-C8-C9 -125°	0.00
2	C1-C2-C3-C4 -122°; C2-C3-C4-F5 -171°; C2-C3-O6-C7 145°; C3-O6-C7-C8 -70°; O6-C7-C8-C9 124°	0.46
3	C1-C2-C3-C4 -110°; C2-C3-C4-F5 -58°; C2-C3-O6-C7 84°; C3-O6-C7-C8 73°; O6-C7-C8-C9 -121°	0.51
4	C1-C2-C3-C4 116°; C2-C3-C4-F5 53°; C2-C3-O6-C7 68°; C3-O6-C7-C8 -180°; O6-C7-C8-C9 2°	0.87
5	C1-C2-C3-C4 120°; C2-C3-C4-F5 53°; C2-C3-O6-C7 69°; C3-O6-C7-C8 180°; O6-C7-C8-C9 3°	0.88

C=C[C@@H](CF)OC/C=C\C#CC:

conformer	shape	ΔE (kcal/mol)
1	C1-C2-C3-C4 119°; C2-C3-C4-F5 53°; C2-C3-O6-C7 74°; C3-O6-C7-C8 77°; O6-C7-C8-C9 -120°	0.00
2	C1-C2-C3-C4 -125°; C2-C3-C4-F5 -67°; C2-C3-O6-C7 155°; C3-O6-C7-C8 -71°; O6-C7-C8-C9 104°	0.61
3	C1-C2-C3-C4 108°; C2-C3-C4-F5 -176°; C2-C3-O6-C7 143°; C3-O6-C7-C8 -72°; O6-C7-C8-C9 112°	0.88
4	C1-C2-C3-C4 -110°; C2-C3-C4-F5 -58°; C2-C3-O6-C7 80°; C3-O6-C7-C8 -175°; O6-C7-C8-C9 121°	0.92
5	C1-C2-C3-C4 121°; C2-C3-C4-F5 -62°; C2-C3-O6-C7 73°; C3-O6-C7-C8 -176°; O6-C7-C8-C9 -134°	1.08

CCC/C(=N/Cc1ccccc1)OC:

conformer	shape	ΔE (kcal/mol)
1	C1-C2-C3-C4 -178°; C2-C3-C4-N5 0°; C4-N5-C6-C7 -178°; N5-C6-C7-C8 155°; C3-C4-O13-C14 -1°	0.00
2	C1-C2-C3-C4 -73°; C2-C3-C4-N5 -7°; C4-N5-C6-C7 -178°; N5-C6-C7-C8 164°; C3-C4-O13-C14 -2°	0.05
3	C1-C2-C3-C4 73°; C2-C3-C4-N5 10°; C4-N5-C6-C7 82°; N5-C6-C7-C8 -117°; C3-C4-O13-C14 3°	0.24
4	C1-C2-C3-C4 -72°; C2-C3-C4-N5 -9°; C4-N5-C6-C7 80°; N5-C6-C7-C8 64°; C3-C4-O13-C14 1°	0.47
5	C1-C2-C3-C4 180°; C2-C3-C4-N5 -96°; C4-N5-C6-C7 177°; N5-C6-C7-C8 177°; C3-C4-O13-C14 18°	0.63